Proton affinities of CNC(=O)COC(C)=O (computed, isolated molecules, 298.15 K, ±0.5 kcal/mol)

ion formed,atom,proton affinity (kcal/mol)
CNC(=[OH+])COC(C)=O,O,216.6